## Enthalpies of isomers, calculated (isolated molecules, 298.15 K, machine-learned potential, ±1.7 kJ/mol)

### C12H17F2N3O5S2

isomer: enthalpy above the lowest of these (kJ/mol)
CS(=O)(=O)c1ccc(S(=O)(=O)[C@@H]2C[C@@H](NO)NCN2)cc1C(F)F: 5
CS(=O)(=O)c1ccc(S(=O)(=O)[C@@H]2C[C@H](NO)NCN2)cc1C(F)F: 0

### C7H12O3

C/C(O)=C/C(=O)CCCO: 0
COC/C=C/[C@@H](O)[C@@H]1CO1: 247
C=CCCC(=O)OCCO: 46
COC(=O)[C@@H]1CO[C@@H](C)C1: 5